Distorted molecules: computed positions (Å), displacements from the relaxed shape (Å), forces (kJ/mol/Å, ±0.9) and work on the way back, half of force times distance (kJ/mol); atoms in the order of the SMILES, hydrogens last

NCc1ccc(B(O)O)s1:

{"atoms": ["N", "C", "C", "C", "C", "C", "B", "O", "O", "S", "H", "H", "H", "H", "H", "H", "H", "H"],
 "positions": [[2.952, -1.181, -0.325], [2.337, -0.144, -1.075], [0.901, 0.077, -0.742], [-0.132, 0.399, -1.538], [-1.343, 0.488, -0.799], [-1.213, 0.28, 0.539], [-2.305, 0.345, 1.597], [-3.591, 0.649, 1.21], [-2.107, 0.144, 2.914], [0.415, -0.105, 0.877], [2.509, -2.064, -0.545], [3.94, -1.291, -0.493], [2.411, -0.334, -2.159], [2.908, 0.8, -0.873], [-0.037, 0.518, -2.61], [-2.261, 0.797, -1.25], [-4.218, 0.633, 1.945], [-1.232, -0.05, 3.173]],
 "displacements": [[-0.015, 0.014, -0.018], [-0.018, -0.008, 0.028], [-0.021, 0.026, -0.025], [0.003, 0.011, -0.017], [0.005, -0.046, 0.004], [0.002, -0.021, -0.007], [0.02, -0.008, -0.029], [0.002, 0.006, -0.015], [0.002, 0.016, -0.045], [-0.005, -0.002, -0.039], [-0.034, 0.023, -0.019], [-0.012, -0.021, 0.022], [0.02, -0.032, 0.026], [0.001, 0.017, 0.029], [0.001, -0.009, -0.021], [0.034, 0.003, 0.001], [-0.018, -0.023, -0.022], [-0.034, 0.013, -0.009]],
 "forces": [[-11.1, -109.1, 98.7], [75.3, 152.0, -123.9], [127.6, -62.0, 76.6], [-91.3, 0.9, -52.2], [-1.7, 62.0, -85.2], [25.9, -16.2, -26.9], [-123.0, 31.5, -7.4], [19.6, -13.5, 3.7], [-102.0, 9.2, 47.2], [29.2, -12.0, 73.4], [7.2, -8.2, 11.6], [-0.5, 23.1, -14.2], [-15.8, 31.3, 6.5], [-45.4, -63.6, -20.4], [-8.6, 5.9, 9.8], [-46.3, -4.7, -10.9], [36.4, 1.5, -20.1], [124.7, -28.0, 33.5]],
 "work": [[1.6], [3.0], [3.1], [-0.3], [1.6], [-0.3], [1.2], [0.0], [1.1], [1.5], [0.3], [0.4], [0.6], [0.9], [0.1], [0.8], [0.1], [2.5]]}

Sum of the work: 18.2 kJ/mol. Energy above the relaxed shape: 18.0 kJ/mol

FCc1cccc(/C=C\S)c1:

{"atoms": ["F", "C", "C", "C", "C", "C", "C", "C", "C", "S", "C", "H", "H", "H", "H", "H", "H", "H", "H", "H"],
 "positions": [[-0.841, 0.873, -3.73], [-0.447, 1.414, -2.651], [0.23, 0.023, -1.57], [0.45, -1.034, -2.216], [0.659, -1.803, -1.026], [0.458, -1.82, 0.25], [-0.065, -0.676, 0.6], [-0.123, -0.469, 2.167], [-0.194, 0.55, 2.972], [0.256, 2.368, 2.487], [-0.348, 0.272, -0.27], [0.351, 2.076, -2.433], [-1.14, 2.022, -2.078], [0.503, -1.098, -3.277], [1.121, -3.2, -1.604], [0.643, -2.788, 0.845], [-0.455, -1.436, 2.696], [-0.233, 0.35, 4.21], [0.093, 2.71, 3.742], [-0.71, 1.322, 0.184]],
 "displacements": [[-0.037, -0.041, -0.047], [-0.016, 0.04, -0.221], [0.346, -0.208, -0.058], [0.049, -0.073, -0.206], [-0.037, 0.198, 0.109], [-0.039, 0.026, 0.022], [-0.067, -0.031, -0.151], [0.057, 0.069, -0.032], [-0.024, -0.01, 0.002], [0.185, 0.156, 0.057], [-0.03, -0.11, -0.127], [-0.09, 0.062, 0.14], [0.109, 0.048, -0.043], [-0.042, -0.019, -0.203], [0.039, -0.266, -0.084], [-0.082, -0.128, -0.059], [-0.152, 0.043, -0.026], [0.076, -0.1, 0.174], [-0.097, -0.021, 0.086], [0.056, 0.024, -0.035]],
 "forces": [[-50.1, -49.3, -350.7], [202.4, -97.7, 705.8], [-720.3, 1165.5, -29.2], [165.0, -381.1, 205.7], [320.0, -940.6, -878.8], [141.0, -499.3, 120.4], [-132.7, 334.8, 839.4], [-231.6, -356.2, -191.7], [128.4, 297.6, 351.0], [-64.3, -247.9, 19.9], [116.7, 363.7, -69.5], [192.7, 70.1, -228.5], [-149.2, -92.6, -12.9], [39.9, -87.4, -27.0], [-91.6, 299.0, 168.7], [-25.3, 207.1, -70.0], [87.9, 120.3, -81.1], [-6.1, 78.7, -359.1], [-2.7, 48.1, 57.1], [80.0, -233.1, -169.4]],
 "work": [[-10.2], [81.6], [245.0], [3.2], [146.9], [7.9], [64.1], [15.8], [2.7], [24.7], [17.3], [22.5], [10.1], [-2.7], [48.6], [10.2], [3.0], [35.4], [-2.1], [-2.4]]}

Sum of the work: 721.7 kJ/mol. Energy above the relaxed shape: 853.6 kJ/mol

CCC/C(=N\C)c1ccc(Cl)cc1:

{"atoms": ["C", "C", "C", "C", "N", "C", "C", "C", "C", "C", "Cl", "C", "C", "H", "H", "H", "H", "H", "H", "H", "H", "H", "H", "H", "H", "H", "H"],
 "positions": [[-1.858, 0.727, -2.805], [-1.338, 0.815, -1.454], [-1.096, -0.523, -0.86], [-0.493, -0.474, 0.482], [-1.188, -0.544, 1.607], [-2.628, -0.781, 1.54], [0.966, -0.233, 0.78], [1.849, -0.033, -0.303], [3.137, 0.144, -0.14], [3.794, 0.172, 1.173], [5.455, 0.437, 1.428], [2.844, -0.007, 2.289], [1.47, -0.13, 2.054], [-2.807, 0.218, -2.828], [-2.038, 1.807, -3.266], [-1.21, 0.276, -3.606], [-2.06, 1.274, -0.803], [-0.388, 1.399, -1.323], [-0.361, -1.048, -1.518], [-1.921, -1.218, -0.787], [-2.881, -1.734, 1.149], [-3.121, -0.657, 2.437], [-3.105, -0.012, 0.848], [1.443, -0.078, -1.283], [3.762, 0.332, -0.939], [3.27, 0.04, 3.235], [0.783, -0.368, 2.921]],
 "displacements": [[0.008, -0.053, 0.032], [-0.004, -0.038, -0.04], [-0.047, 0.014, -0.019], [0.021, -0.007, -0.086], [0.046, 0.004, -0.015], [0.039, -0.035, 0.054], [0.018, 0.015, 0.021], [0.036, 0.014, 0.013], [-0.036, -0.028, -0.023], [0.123, -0.014, -0.002], [0.094, -0.02, -0.009], [0.012, 0.007, 0.021], [-0.011, 0.097, 0.001], [-0.015, 0.012, 0.048], [0.034, 0.034, -0.031], [-0.062, -0.019, -0.108], [-0.006, -0.089, -0.031], [0.034, -0.052, 0.062], [-0.019, 0.012, -0.033], [0.047, -0.093, 0.065], [0.007, 0.017, 0.031], [0.006, -0.018, -0.028], [0.025, 0.016, 0.041], [0.002, -0.026, 0.048], [-0.074, -0.001, 0.014], [0.03, 0.041, -0.032], [-0.027, 0.012, 0.036]],
 "forces": [[-25.1, 246.2, -379.7], [111.0, 73.4, 167.1], [202.1, -213.5, -63.8], [-49.0, 39.5, 414.6], [34.3, -36.4, -139.1], [50.5, 197.4, -283.1], [-47.0, 36.0, -186.2], [-332.2, -81.7, 61.7], [456.2, 67.2, 326.8], [-466.8, -56.8, 18.8], [1.3, -4.6, -14.3], [155.8, 73.5, -338.9], [-10.7, -121.9, 192.7], [-35.9, -20.9, -6.3], [11.7, -196.8, 102.2], [-28.2, 3.8, 110.5], [-38.9, 66.9, 15.5], [-83.9, -32.5, -43.9], [-45.4, 17.2, 27.7], [-60.8, 27.5, -32.0], [-7.4, -101.1, -38.3], [-46.4, 19.1, 211.1], [36.8, -85.1, 59.0], [-12.3, 7.1, -69.4], [110.8, 19.9, -167.6], [32.8, -5.7, 167.5], [86.9, 62.5, -112.5]],
 "work": [[12.7], [5.0], [5.6], [18.5], [-1.8], [10.1], [2.1], [6.2], [12.9], [28.3], [-0.2], [2.4], [5.8], [0.0], [4.7], [5.1], [3.1], [1.9], [-0.1], [3.7], [1.5], [3.3], [-1.0], [1.8], [5.3], [2.3], [2.8]]}

Sum of the work: 142.1 kJ/mol. Energy above the relaxed shape: 143.3 kJ/mol

CP(C)C[C@H](C#N)CN:

{"atoms": ["C", "P", "C", "C", "C", "C", "N", "C", "N", "H", "H", "H", "H", "H", "H", "H", "H", "H", "H", "H", "H", "H"],
 "positions": [[-0.705, 0.736, 2.905], [-0.869, 0.818, 1.029], [-2.275, -0.379, 0.896], [0.493, -0.266, 0.603], [0.58, -0.499, -0.934], [1.548, -1.595, -1.251], [2.311, -2.421, -1.491], [1.005, 0.775, -1.699], [1.016, 0.517, -3.139], [-1.593, 1.229, 3.389], [-0.583, -0.293, 3.236], [0.219, 1.286, 3.157], [-3.213, 0.023, 1.301], [-2.481, -0.603, -0.203], [-2.068, -1.352, 1.393], [0.397, -1.194, 1.074], [1.439, 0.17, 0.926], [-0.378, -0.779, -1.327], [0.292, 1.534, -1.452], [2.013, 1.087, -1.307], [1.788, -0.096, -3.392], [1.144, 1.363, -3.638]],
 "displacements": [[-0.012, 0.009, 0.033], [0.048, 0.002, -0.025], [0.013, 0.014, 0.026], [-0.001, 0.015, 0.03], [-0.006, -0.003, 0.01], [0.017, -0.015, -0.008], [0.011, -0.013, -0.004], [-0.018, 0.009, -0.008], [0.008, -0.009, -0.013], [-0.039, 0.047, 0.027], [0.009, 0.009, 0.015], [0.027, -0.005, -0.005], [-0.016, -0.007, 0.001], [0.002, -0.016, -0.02], [-0.003, -0.016, 0.02], [0.001, 0.047, -0.008], [0.02, -0.011, 0.001], [0.003, 0.025, 0.02], [-0.014, -0.02, 0.01], [0.017, 0.008, -0.011], [0.036, 0.012, -0.003], [-0.02, -0.025, -0.008]],
 "forces": [[-2.5, 87.0, -44.9], [-129.3, 41.4, 131.5], [-28.8, -78.8, -130.6], [96.9, 48.9, -162.6], [106.9, 17.3, 7.1], [-117.3, 113.0, 44.4], [56.3, -55.6, -18.3], [135.4, -72.2, 19.8], [-15.0, -73.4, 62.6], [92.5, -52.6, -45.2], [-18.5, -5.8, 6.5], [-48.2, -11.5, 11.5], [37.8, 7.2, -3.8], [23.5, 26.1, 127.1], [-1.7, 59.2, -20.6], [-16.7, -148.5, 83.5], [0.6, 11.4, 8.8], [-51.3, -35.3, -19.7], [-32.9, 48.2, -6.1], [-80.0, -13.0, -18.5], [-16.5, 10.3, 12.7], [8.6, 76.4, -45.3]],
 "work": [[0.3], [4.7], [2.4], [2.1], [0.3], [2.0], [-0.7], [1.6], [0.1], [3.7], [0.1], [0.7], [0.3], [1.5], [0.7], [3.8], [0.1], [0.7], [0.3], [0.6], [0.3], [0.9]]}

Sum of the work: 26.4 kJ/mol. Energy above the relaxed shape: 26.6 kJ/mol

C=C(C)[C@@H]1CC[C@H](S)CC1:

{"atoms": ["C", "C", "C", "C", "C", "C", "C", "S", "C", "C", "H", "H", "H", "H", "H", "H", "H", "H", "H", "H", "H", "H", "H", "H", "H", "H"],
 "positions": [[-2.32, -1.603, -1.376], [-1.683, -1.035, -0.359], [-2.278, -1.002, 1.03], [-0.36, -0.347, -0.56], [0.768, -1.065, 0.244], [2.072, -0.41, 0.013], [2.08, 1.169, 0.246], [2.001, 1.458, 2.04], [0.992, 1.748, -0.531], [-0.409, 1.143, -0.328], [-3.344, -2.101, -1.211], [-1.899, -1.637, -2.376], [-2.438, 0.043, 1.374], [-1.651, -1.462, 1.755], [-3.283, -1.475, 1.029], [-0.114, -0.517, -1.611], [0.546, -0.932, 1.327], [0.745, -2.119, 0.067], [2.893, -0.881, 0.638], [2.384, -0.636, -1.034], [3.033, 1.517, -0.099], [2.097, 2.765, 1.933], [0.921, 2.81, -0.385], [1.191, 1.647, -1.651], [-0.68, 1.273, 0.765], [-1.147, 1.622, -0.865]],
 "displacements": [[0.028, 0.011, -0.006], [0.026, -0.007, -0.005], [0.029, -0.012, 0.006], [0.004, 0.031, -0.001], [0.035, -0.032, -0.041], [-0.022, -0.006, 0.013], [-0.013, 0.06, 0.035], [0.02, 0.028, 0.031], [0.032, -0.017, 0.044], [-0.014, 0.015, -0.044], [-0.03, -0.02, 0.022], [0.019, 0.002, -0.014], [0.003, 0.006, 0.007], [0.011, 0.024, 0.006], [-0.006, 0.008, -0.007], [-0.019, 0.001, 0.002], [0.051, -0.013, -0.019], [-0.026, -0.015, -0.012], [0.026, -0.016, 0.022], [0.023, -0.046, 0.011], [-0.017, 0.003, 0.018], [-0.026, 0.008, 0.003], [-0.011, -0.025, -0.019], [0.003, -0.005, -0.011], [-0.026, -0.031, 0.003], [0.019, 0.023, 0.03]],
 "forces": [[-180.0, -105.3, 1.0], [-5.4, 42.8, 64.6], [-132.9, 81.3, -62.2], [17.3, -130.5, -58.6], [-170.8, 159.8, 156.2], [254.1, 19.5, -26.9], [55.6, -288.5, 35.8], [-11.8, -47.0, -4.6], [-188.8, 88.5, -258.1], [195.5, -95.8, 346.6], [167.0, 76.5, -34.3], [-8.9, 4.2, 11.9], [16.3, -51.1, -24.3], [47.3, -49.6, 53.6], [68.8, 12.4, 6.6], [11.6, 7.9, -20.8], [-11.6, -20.1, -46.4], [18.1, -62.3, -37.1], [-89.7, 53.4, -47.3], [-9.9, 55.0, 44.7], [47.4, 27.0, -11.9], [2.8, 61.8, 8.3], [3.6, 62.5, 19.7], [15.9, -3.6, 120.5], [23.3, 9.4, -96.9], [-135.1, 92.0, -140.3]],
 "work": [[3.1], [0.4], [2.6], [2.0], [8.7], [3.0], [8.4], [0.8], [9.5], [9.7], [3.6], [0.2], [0.2], [0.2], [0.2], [0.1], [-0.3], [-0.5], [2.1], [1.1], [0.5], [-0.2], [1.0], [0.6], [0.6], [2.3]]}

Sum of the work: 60.0 kJ/mol. Energy above the relaxed shape: 60.5 kJ/mol